A relaxed molecule, computed positions (Å). Atoms in the order of the SMILES, hydrogens last

C1: at (0.322, 1.637, -1.714)
Si2: at (-0.993, 1.608, -0.384)
C3: at (-1.638, 3.319, -0.065)
C4: at (-2.398, 0.471, -0.869)
C5: at (-0.209, 1.041, 1.287)
O6: at (-0.218, 1.853, 2.208)
C7: at (0.404, -0.287, 1.522)
C8: at (0.478, -1.228, 0.576)
C9: at (1.097, -2.574, 0.767)
O10: at (1.514, -2.721, 2.105)
C11: at (2.271, -2.739, -0.174)
F12: at (2.782, -4.021, -0.013)
H13: at (0.705, 0.644, -1.947)
H14: at (1.166, 2.255, -1.407)
H15: at (-0.083, 2.061, -2.635)
H16: at (-2.374, 3.308, 0.737)
H17: at (-2.108, 3.728, -0.961)
H18: at (-0.833, 3.988, 0.239)
H19: at (-2.071, -0.546, -1.078)
H20: at (-2.890, 0.853, -1.765)
H21: at (-3.145, 0.424, -0.076)
H22: at (0.798, -0.468, 2.515)
H23: at (0.076, -1.041, -0.414)
H24: at (0.354, -3.341, 0.512)
H25: at (1.963, -3.568, 2.174)
H26: at (1.971, -2.624, -1.215)
H27: at (3.059, -2.030, 0.075)

Bonds of each atom but hydrogen, with their lengths:
C1: Si2 1.871, H13 1.090, H14 1.090, H15 1.092
Si2: C1 1.871, C3 1.856, C4 1.871, C5 1.931
C3: Si2 1.856, H16 1.089, H17 1.091, H18 1.090
C4: Si2 1.871, H19 1.089, H20 1.091, H21 1.090
C5: Si2 1.931, O6 1.228, C7 1.481
O6: C5 1.228
C7: C5 1.481, C8 1.336, H22 1.084
C8: C7 1.336, C9 1.494, H23 1.085
C9: C8 1.494, O10 1.409, C11 1.514, H24 1.098
O10: C9 1.409, H25 0.961
C11: C9 1.514, F12 1.389, H26 1.089, H27 1.089
F12: C11 1.389

Double bonds: C5=O6, C7=C8

SMILES: C[Si](C)(C)C(=O)/C=C/[C@H](O)CF